## Calculated geometry (gas phase, Å, at the energy minimum)

### CP(C)CC(=O)/C=C\O, C6H11O2P

20
C6H11O2P
C 0.3670 -1.9981 0.1681
H 2.4899 0.5520 1.9720
H 0.1556 -2.3689 -0.8344
H -3.3903 0.4941 -1.5938
H 0.6070 -2.8556 0.7962
O -2.8818 1.6249 -0.0062
C -0.1664 0.9847 -0.5256
C 1.7190 -0.2045 1.8321
O -0.3632 1.7300 0.4479
H 1.2934 0.2603 -1.9175
H 1.9063 -1.0123 2.5397
H -2.0268 1.8739 0.4299
H -1.0904 -0.1531 -2.1678
H 1.9152 1.3624 -0.6748
H 0.7466 0.2416 2.0367
C -2.5443 0.8419 -1.0156
H -0.5251 -1.5122 0.5633
C -1.2711 0.4911 -1.3225
C 1.2200 0.5461 -0.8687
P 1.8393 -0.8984 0.1409

Rotational constants (GHz): 2.533, 0.803, 0.753

### C#C/C(=C\C=C)C(=O)CF, C8H7FO

17
C8H7FO
C 1.7502 1.3890 1.3431
H -3.6236 -0.8590 0.8334
H -1.2304 0.6641 2.0150
C -3.0622 -0.2632 1.5404
C 0.1814 -0.0524 -0.2071
H -3.5664 0.0523 2.4413
H 2.8243 -0.5655 -0.9974
H 2.3878 1.9662 1.9663
O 0.0881 -1.2412 -2.2591
H -1.6455 -0.9521 -0.6177
F 2.5771 -0.7194 -2.9877
H 2.2706 0.8949 -1.8269
C -1.1018 -0.3508 0.1018
C -1.7846 0.0676 1.3016
C 1.0180 0.7298 0.6437
C 0.7401 -0.5681 -1.4978
C 2.1769 -0.1922 -1.7929

Rotational constants (GHz): 2.289, 0.757, 0.571

### C=C[C@@H](S)C[C@@H](C=C)C(C)=O, C9H14OS

25
C9H14OS
C 0.1084 0.9094 -0.2303
H 3.6607 1.1702 1.2290
H -0.8868 -2.8225 0.8260
O 1.1254 -1.5883 -1.0664
C -2.8541 -0.1000 -1.9630
H 0.8129 0.4155 3.3736
H -0.8995 0.0955 -2.6993
C 0.9670 0.7595 1.0254
C -0.0129 -1.5813 -0.6516
H -0.1636 -3.7103 -0.5393
H -0.5097 1.8055 -0.1428
H -3.3272 0.0537 -2.9219
C -0.8024 -0.2796 -0.5315
C -0.7394 -2.8352 -0.2554
H 3.5800 2.9870 1.5645
C 3.0609 2.0596 1.3717
H -3.4979 -0.2686 -1.1095
H -1.7253 -2.8595 -0.7197
C 1.7311 2.0105 1.3047
H 1.1386 2.9069 1.4528
S -0.1374 0.3638 2.4346
H 1.6572 -0.0712 0.8918
C -1.5290 -0.0745 -1.8322
H -1.5464 -0.4030 0.2586
H 0.7892 1.0570 -1.0697

Rotational constants (GHz): 1.290, 0.556, 0.546